**Proton affinities (computed, gas phase, 298.15 K, ±0.5 kcal/mol)**

CCOC=C[Si](C)(C)C

| ion formed | atom | proton affinity (kcal/mol) |
| --- | --- | --- |
| CC[OH+]C=C[Si](C)(C)C | O | 194.4 |

C1CC2CSCC2C1

| ion formed | atom | proton affinity (kcal/mol) |
| --- | --- | --- |
| C1CC2C[SH+]CC2C1 | S | 203.9 |

CC(C)(C)C1CCN(O)C1

| ion formed | atom | proton affinity (kcal/mol) |
| --- | --- | --- |
| CC(C)(C)C1CC[NH+](O)C1 | N | 220.6 |
| CC(C)(C)C1CCN([OH2+])C1 | O | 189.3 |

O=P(O)(O)Oc1cccc(C(F)F)c1

| ion formed | atom | proton affinity (kcal/mol) |
| --- | --- | --- |
| OP(O)(=[OH+])Oc1cccc(C(F)F)c1 | O | 202.0 |
| O=P(O)(O)[OH+]c1cccc(C(F)F)c1 | O | 173.2 |
| O=P(O)([OH2+])Oc1cccc(C(F)F)c1 | O | 169.6 |

COC(=O)c1cccc(CCC#N)c1

| ion formed | atom | proton affinity (kcal/mol) |
| --- | --- | --- |
| COC(=[OH+])c1cccc(CCC#N)c1 | O | 210.5 |
| C[OH+]C(=O)c1cccc(CCC#N)c1 | O | 195.8 |
| COC(=O)c1cccc(CCC#[NH+])c1 | N | 192.8 |

O=C(C[SiH3])SCCCO

| ion formed | atom | proton affinity (kcal/mol) |
| --- | --- | --- |
| OCCCSC(=[OH+])C[SiH3] | O | 214.6 |
| O=C(C[SiH3])[SH+]CCCO | S | 194.8 |